## Calculated conformers (isolated molecules, atoms numbered as in the SMILES, hydrogens last, from a machine-learned potential, ±0.1 kcal/mol)

### C=C([SiH3])CO/C=C\c1ccc(F)cc1

conformer	shape	ΔE (kcal/mol)
1	C1-C2-C4-O5 -138°; C2-C4-O5-C6 71°; C4-O5-C6-C7 -161°; C6-C7-C8-C9 174°	0.00
2	C1-C2-C4-O5 -2°; C2-C4-O5-C6 -81°; C4-O5-C6-C7 160°; C6-C7-C8-C9 -174°	0.45
3	C1-C2-C4-O5 140°; C2-C4-O5-C6 173°; C4-O5-C6-C7 175°; C6-C7-C8-C9 -179°	0.58
4	C1-C2-C4-O5 -5°; C2-C4-O5-C6 171°; C4-O5-C6-C7 173°; C6-C7-C8-C9 -6°	1.28

### C=CC(=C)CO/C=C/C#CC

conformer	shape	ΔE (kcal/mol)
1	C1-C2-C3-C4 -180°; C2-C3-C5-O6 180°; C3-C5-O6-C7 180°; C5-O6-C7-C8 0°	0.00
2	C1-C2-C3-C4 179°; C2-C3-C5-O6 -67°; C3-C5-O6-C7 179°; C5-O6-C7-C8 0°	0.36
3	C1-C2-C3-C4 -180°; C2-C3-C5-O6 177°; C3-C5-O6-C7 -82°; C5-O6-C7-C8 7°	0.50
4	C1-C2-C3-C4 176°; C2-C3-C5-O6 -55°; C3-C5-O6-C7 -76°; C5-O6-C7-C8 1°	1.04
5	C1-C2-C3-C4 180°; C2-C3-C5-O6 -179°; C3-C5-O6-C7 -178°; C5-O6-C7-C8 -171°	1.84

### C=CC(=C)CO/C=C\C#CC

conformer	shape	ΔE (kcal/mol)
1	C1-C2-C3-C4 180°; C2-C3-C5-O6 176°; C3-C5-O6-C7 -84°; C5-O6-C7-C8 4°	0.00
2	C1-C2-C3-C4 -180°; C2-C3-C5-O6 180°; C3-C5-O6-C7 180°; C5-O6-C7-C8 0°	0.08
3	C1-C2-C3-C4 178°; C2-C3-C5-O6 59°; C3-C5-O6-C7 66°; C5-O6-C7-C8 -166°	0.18
4	C1-C2-C3-C4 -180°; C2-C3-C5-O6 -179°; C3-C5-O6-C7 -174°; C5-O6-C7-C8 -171°	0.60

### C=CC(=C)CO/C=C\CC

conformer	shape	ΔE (kcal/mol)
1	C1-C2-C3-C4 -180°; C2-C3-C5-O6 -59°; C3-C5-O6-C7 -63°; C5-O6-C7-C8 156°; C7-C8-C9-C10 -112°	0.00
2	C1-C2-C3-C4 180°; C2-C3-C5-O6 179°; C3-C5-O6-C7 177°; C5-O6-C7-C8 167°; C7-C8-C9-C10 -115°	0.66
3	C1-C2-C3-C4 -179°; C2-C3-C5-O6 179°; C3-C5-O6-C7 178°; C5-O6-C7-C8 165°; C7-C8-C9-C10 117°	0.67
4	C1-C2-C3-C4 -179°; C2-C3-C5-O6 -65°; C3-C5-O6-C7 174°; C5-O6-C7-C8 -158°; C7-C8-C9-C10 114°	0.98
5	C1-C2-C3-C4 179°; C2-C3-C5-O6 66°; C3-C5-O6-C7 -174°; C5-O6-C7-C8 -172°; C7-C8-C9-C10 123°	1.09

### C=CC(=C)CO/C=C/N(C)C

conformer	shape	ΔE (kcal/mol)
1	C1-C2-C3-C4 179°; C2-C3-C5-O6 -179°; C3-C5-O6-C7 179°; C5-O6-C7-C8 4°; C7-C8-N9-C10 5°	0.00
2	C1-C2-C3-C4 -179°; C2-C3-C5-O6 175°; C3-C5-O6-C7 -81°; C5-O6-C7-C8 6°; C7-C8-N9-C10 -137°	0.35
3	C1-C2-C3-C4 -179°; C2-C3-C5-O6 -59°; C3-C5-O6-C7 -63°; C5-O6-C7-C8 -140°; C7-C8-N9-C10 -8°	0.51
4	C1-C2-C3-C4 -179°; C2-C3-C5-O6 177°; C3-C5-O6-C7 -80°; C5-O6-C7-C8 -172°; C7-C8-N9-C10 -7°	0.81
5	C1-C2-C3-C4 -180°; C2-C3-C5-O6 180°; C3-C5-O6-C7 -175°; C5-O6-C7-C8 -137°; C7-C8-N9-C10 137°	0.82

### C=CC(=C)CO/C=C\N(C)C

conformer	shape	ΔE (kcal/mol)
1	C1-C2-C3-C4 179°; C2-C3-C5-O6 -180°; C3-C5-O6-C7 -179°; C5-O6-C7-C8 -151°; C7-C8-N9-C10 17°	0.00
2	C1-C2-C3-C4 180°; C2-C3-C5-O6 60°; C3-C5-O6-C7 65°; C5-O6-C7-C8 159°; C7-C8-N9-C10 -158°	0.14
3	C1-C2-C3-C4 -180°; C2-C3-C5-O6 177°; C3-C5-O6-C7 177°; C5-O6-C7-C8 -172°; C7-C8-N9-C10 20°	0.29
4	C1-C2-C3-C4 -179°; C2-C3-C5-O6 -65°; C3-C5-O6-C7 174°; C5-O6-C7-C8 153°; C7-C8-N9-C10 -18°	0.39
5	C1-C2-C3-C4 179°; C2-C3-C5-O6 -66°; C3-C5-O6-C7 175°; C5-O6-C7-C8 -157°; C7-C8-N9-C10 -22°	0.42